Binding of pairs of molecules (calculated, isolated molecules, best geometry found, against the relaxed molecules far apart, machine-learned potential, ±0.4 kJ/mol):

pair: interaction energy (kJ/mol), closest contact
- Br[C@@H]1C=CCC1 with benzene (c1ccccc1): -18, H···C 2.74 Å
- CCCCl with uracil (O=c1cc[nH]c(=O)[nH]1): -31, Cl···H 2.36 Å
- OB(O)CS with hydrogen cyanide (C#N): -10, H···N 2.03 Å
- O=C=C/C=C/Cl with trimethylamine (CN(C)C): -22, H···N 2.22 Å
- COCC=O with ammonia (N): -16, O···H 2.26 Å
- CCCC#CBr with hydrogen chloride (Cl): -18, C···H 2.31 Å
- methyl formate (COC=O) with formamide (NC=O): -36, O···H 1.96 Å
- CSC[C@@H]1CO1 with methanethiol (CS): -12, H···H 2.54 Å